# Isomers (calculated, gas phase, 298.15 K)

## C9H15F2NOS (±0.2 kcal/mol)

{"isomer": "C[C@H]1S[C@H]2[C@H](N)[C@H](C(F)F)C[C@H]2[C@@H]1O", "delta_h_relative_to_the_lowest_isomer_listed_kcal_per_mol": 2.1}
{"isomer": "C[C@H]1S[C@@H]2[C@H](N)[C@H](C(F)F)C[C@H]2[C@@H]1O", "delta_h_relative_to_the_lowest_isomer_listed_kcal_per_mol": 9.3}
{"isomer": "C[C@H]1S[C@@H]2[C@H](N)[C@H](C(F)F)C[C@@H]2[C@H]1O", "delta_h_relative_to_the_lowest_isomer_listed_kcal_per_mol": 0.0}
{"isomer": "C[C@H]1S[C@H]2[C@H](N)[C@H](C(F)F)C[C@@H]2[C@@H]1O", "delta_h_relative_to_the_lowest_isomer_listed_kcal_per_mol": 9.1}

## C12H9N3S (±0.7 kcal/mol)

{"isomer": "c1cc(Nc2ccsn2)c2ccncc2c1", "delta_h_relative_to_the_lowest_isomer_listed_kcal_per_mol": 0.0}
{"isomer": "c1ccc2c(Cc3nnsn3)cccc2c1", "delta_h_relative_to_the_lowest_isomer_listed_kcal_per_mol": 8.5}

## C12H11F (±0.6 kcal/mol)

{"isomer": "Fc1ccc(C2C=CCC=C2)cc1", "delta_h_relative_to_the_lowest_isomer_listed_kcal_per_mol": 0.0}
{"isomer": "C=C/C=C/C=C/c1ccc(F)cc1", "delta_h_relative_to_the_lowest_isomer_listed_kcal_per_mol": 10.1}
{"isomer": "C=CCC=C=Cc1ccc(F)cc1", "delta_h_relative_to_the_lowest_isomer_listed_kcal_per_mol": 30.5}

## C11H16N4O (±0.3 kcal/mol)

{"isomer": "NC(=O)[C@H]1CCCC[C@H]1Nc1cnccn1", "delta_h_relative_to_the_lowest_isomer_listed_kcal_per_mol": 0.0}
{"isomer": "NC(=O)[C@H]1CCCC[C@@H]1Nc1cnccn1", "delta_h_relative_to_the_lowest_isomer_listed_kcal_per_mol": 0.5}

## C15H21N (±0.7 kcal/mol)

{"isomer": "C=CNc1ccccc1CC1CCCCC1", "delta_h_relative_to_the_lowest_isomer_listed_kcal_per_mol": 17.2}
{"isomer": "CC(C)(C)[C@H]1C[C@@H]1/C=C/c1ccc(N)cc1", "delta_h_relative_to_the_lowest_isomer_listed_kcal_per_mol": 32.6}
{"isomer": "Cc1ccc(CN(C)/C=C/C2CCC2)cc1", "delta_h_relative_to_the_lowest_isomer_listed_kcal_per_mol": 48.5}
{"isomer": "CN(C)[C@H]1C=CCC[C@@H]1Cc1ccccc1", "delta_h_relative_to_the_lowest_isomer_listed_kcal_per_mol": 30.5}
{"isomer": "C=CC[C@@H]1CC[C@@H](c2ccc(N)cc2)CC1", "delta_h_relative_to_the_lowest_isomer_listed_kcal_per_mol": 14.9}
{"isomer": "CC(C)c1c[nH]c2cc(C(C)(C)C)ccc12", "delta_h_relative_to_the_lowest_isomer_listed_kcal_per_mol": 0.0}
{"isomer": "C=C[C@@H](C[C@@H](C=C)C(C)C)c1ccncc1", "delta_h_relative_to_the_lowest_isomer_listed_kcal_per_mol": 40.7}
{"isomer": "CC(C)(C)c1ccc(C#N)cc1C(C)(C)C", "delta_h_relative_to_the_lowest_isomer_listed_kcal_per_mol": 27.8}

## C16H21N5OS (±0.3 kcal/mol)

{"isomer": "C[C@H]1C[C@@H](C(=O)Nc2ccns2)N[C@@H](NCc2ccccc2)N1", "delta_h_relative_to_the_lowest_isomer_listed_kcal_per_mol": 0.0}
{"isomer": "C[C@H]1C[C@H](C(=O)Nc2ccns2)N[C@@H](NCc2ccccc2)N1", "delta_h_relative_to_the_lowest_isomer_listed_kcal_per_mol": 0.2}
{"isomer": "C[C@H]1C[C@@H](C(=O)Nc2ccns2)N[C@H](NCc2ccccc2)N1", "delta_h_relative_to_the_lowest_isomer_listed_kcal_per_mol": 2.2}
{"isomer": "C[C@H]1C[C@H](C(=O)Nc2ccns2)N[C@H](NCc2ccccc2)N1", "delta_h_relative_to_the_lowest_isomer_listed_kcal_per_mol": 3.2}

## C9H13F3 (±0.2 kcal/mol)

{"isomer": "FC(F)(F)[C@H]1CC[C@@H]1C1CCC1", "delta_h_relative_to_the_lowest_isomer_listed_kcal_per_mol": 0.0}
{"isomer": "FC(F)(F)[C@H]1CC[C@H]1C1CCC1", "delta_h_relative_to_the_lowest_isomer_listed_kcal_per_mol": 1.8}

## C10H15N3O4 (±0.3 kcal/mol)

{"isomer": "COC(=O)[C@H]1N[C@@H](O)CC[C@@H]1Oc1c[nH]cn1", "delta_h_relative_to_the_lowest_isomer_listed_kcal_per_mol": 0.2}
{"isomer": "COC(=O)[C@H]1N[C@@H](O)CC[C@H]1Oc1c[nH]cn1", "delta_h_relative_to_the_lowest_isomer_listed_kcal_per_mol": 1.3}
{"isomer": "COC(=O)[C@H]1N[C@H](O)CC[C@@H]1Oc1c[nH]cn1", "delta_h_relative_to_the_lowest_isomer_listed_kcal_per_mol": 1.8}
{"isomer": "COC(=O)[C@H]1N[C@H](O)CC[C@H]1Oc1c[nH]cn1", "delta_h_relative_to_the_lowest_isomer_listed_kcal_per_mol": 0.0}